Conformers, computed (isolated molecules, atoms numbered as in the SMILES, hydrogens last, machine-learned potential, ±0.4 kJ/mol):

**C#Cc1cnc(NO)n1CCC[C@@H]1OCCC[C@H]1[Si](C)(C)C**

| conformer | shape | relative energy (kJ/mol) |
| --- | --- | --- |
| 1 | N5-C6-N7-O8 78°; C6-N7-O8-H26 -52°; C6-N9-C10-C11 74°; N9-C10-C11-C12 55°; C10-C11-C12-C13 -175°; C12 on C13 equatorial; Si19 on C18 equatorial | 0.00 |
| 2 | N5-C6-N7-O8 79°; C6-N7-O8-H26 -52°; C6-N9-C10-C11 74°; N9-C10-C11-C12 55°; C10-C11-C12-C13 -178°; C12 on C13 equatorial; Si19 on C18 equatorial | 0.18 |
| 3 | N5-C6-N7-O8 -2°; C6-N7-O8-H26 12°; C6-N9-C10-C11 90°; N9-C10-C11-C12 -175°; C10-C11-C12-C13 -177°; C12 on C13 equatorial; Si19 on C18 equatorial; hydrogen bond O8-H···N5 2.00 Å | 8.57 |
| 4 | N5-C6-N7-O8 122°; C6-N7-O8-H26 132°; C6-N9-C10-C11 -56°; N9-C10-C11-C12 -51°; C10-C11-C12-C13 -54°; C12 on C13 axial; Si19 on C18 axial | 9.27 |
| 5 | N5-C6-N7-O8 -121°; C6-N7-O8-H26 -134°; C6-N9-C10-C11 71°; N9-C10-C11-C12 61°; C10-C11-C12-C13 -177°; C12 on C13 axial; Si19 on C18 axial | 15.84 |

**C#Cc1cnc(Nc2cccnn2)cc1/N=C/c1ncon1**

| conformer | shape | relative energy (kJ/mol) |
| --- | --- | --- |
| 1 | N5-C6-N7-C8 1°; C6-N7-C8-C9 -4°; C14-C15-N16-C17 128°; N16-C17-C18-N19 0° | 0.00 |
| 2 | N5-C6-N7-C8 178°; C6-N7-C8-C9 -179°; C14-C15-N16-C17 57°; N16-C17-C18-N19 4° | 2.67 |
| 3 | N5-C6-N7-C8 177°; C6-N7-C8-C9 -178°; C14-C15-N16-C17 122°; N16-C17-C18-N19 -2° | 2.87 |
| 4 | N5-C6-N7-C8 -2°; C6-N7-C8-C9 4°; C14-C15-N16-C17 129°; N16-C17-C18-N19 179° | 5.17 |

**C#Cc1cnc(Nc2cccnn2)cc1/N=C\c1ncon1**

| conformer | shape | relative energy (kJ/mol) |
| --- | --- | --- |
| 1 | N5-C6-N7-C8 0°; C6-N7-C8-C9 -4°; C14-C15-N16-C17 115°; N16-C17-C18-N19 -13° | 0.00 |
| 2 | N5-C6-N7-C8 -179°; C6-N7-C8-C9 -180°; C14-C15-N16-C17 -112°; N16-C17-C18-N19 10° | 2.78 |